**Conformers of C=CCCN(C)/C=C/c1ccccc1 (calculated, isolated molecules, atoms numbered as in the SMILES, hydrogens last, ±0.4 kJ/mol)**

conformer: shape | ΔE (kJ/mol)
1: C1-C2-C3-C4 -116°; C2-C3-C4-N5 -178°; C3-C4-N5-C6 -69°; C4-N5-C7-C8 -150°; C7-C8-C9-C10 20° | 0.00
2: C1-C2-C3-C4 -116°; C2-C3-C4-N5 -179°; C3-C4-N5-C6 68°; C4-N5-C7-C8 150°; C7-C8-C9-C10 158° | 0.22
3: C1-C2-C3-C4 120°; C2-C3-C4-N5 -59°; C3-C4-N5-C6 -62°; C4-N5-C7-C8 -155°; C7-C8-C9-C10 21° | 1.27
4: C1-C2-C3-C4 120°; C2-C3-C4-N5 -64°; C3-C4-N5-C6 84°; C4-N5-C7-C8 156°; C7-C8-C9-C10 160° | 2.04